Geometry (computed, gas phase, Å, at the energy minimum)

C[Si](C)(C)[C@@H](c1ccccc1)c1cccs1, C14H18SSi:

34
C[Si](C)(C)[C@@H](c1ccccc1)c1cccs1
S 0.156 -2.053 -2.630
H -4.635 0.145 2.088
H 0.462 1.476 -2.051
C -3.247 0.739 0.558
C 1.139 2.095 0.685
C -1.181 -0.519 0.428
C 3.170 -0.095 -0.044
C 0.379 0.474 -2.445
C -3.675 -0.040 1.628
C 0.192 -0.765 -0.159
H 2.275 0.262 3.096
H -0.998 -2.103 1.863
C 0.275 -1.161 -4.085
H 3.386 -1.165 -0.020
C -2.858 -1.063 2.095
H 0.471 0.921 -4.613
H 3.189 0.225 -1.086
Si 1.519 0.267 0.744
H 3.975 0.419 0.484
H 1.814 2.626 1.359
H 0.553 -0.107 2.997
H 1.271 2.520 -0.309
C 0.261 -0.637 -1.652
H -3.182 -1.684 2.919
C -1.625 -1.299 1.498
H 1.746 -1.350 2.617
H 0.263 -1.662 -5.038
H -1.697 1.108 -0.874
C 1.521 -0.286 2.528
H -3.876 1.534 0.183
H 0.118 2.296 1.012
H 0.468 -1.795 0.096
C 0.384 0.177 -3.837
C -2.012 0.502 -0.035

Rotational constants (GHz): 0.528, 0.369, 0.274

C[Si](C)(C)Cc1ccccc1, C10H16Si:

27
C[Si](C)(C)Cc1ccccc1
C 2.020 -0.090 -0.774
C 0.083 0.177 -2.158
Si -0.889 0.361 1.315
C 0.762 0.481 -0.976
H 1.033 -0.377 2.700
H 0.900 1.900 0.622
H -0.893 0.612 -2.335
C 2.584 -0.937 -1.722
H 0.101 -0.886 -4.019
H -1.855 -1.231 -0.320
H -2.873 -1.103 1.117
H 2.333 -1.890 -3.632
C 0.214 -0.874 2.178
H -2.258 2.286 2.080
C -1.615 1.548 2.563
H -0.830 2.087 3.096
H -0.521 2.093 -0.392
H -0.351 -1.446 2.916
C -2.259 -0.534 0.416
H -2.216 1.018 3.303
C 0.643 -0.669 -3.109
C 0.132 1.350 0.073
C 1.896 -1.232 -2.894
H 2.564 0.134 0.135
H -2.913 0.164 -0.108
H 3.561 -1.364 -1.545
H 0.647 -1.578 1.467

Rotational constants (GHz): 1.911, 0.554, 0.513